Bond lengths and angles (computed, isolated molecules, atoms numbered as in the SMILES, hydrogens last)

**COP(=O)(OC)[C@@H]1C[C@@H](OC(C)=O)CO1**

| bond | length (Å) |
| --- | --- |
| C1-O2 | 1.435 |
| O2-P3 | 1.577 |
| P3=O4 | 1.464 |
| P3-O5 | 1.581 |
| O5-C6 | 1.437 |
| P3-C7 | 1.807 |
| C7-C8 | 1.540 |
| C8-C9 | 1.520 |
| C9-O10 | 1.439 |
| O10-C11 | 1.348 |
| C11-C12 | 1.499 |
| C11=O13 | 1.204 |
| C9-C14 | 1.513 |
| C14-O15 | 1.426 |
| O15-C7 | 1.435 |
| C1-H16 | 1.084 |
| C1-H17 | 1.088 |
| C1-H18 | 1.087 |
| C6-H19 | 1.087 |
| C6-H20 | 1.087 |
| C6-H21 | 1.085 |
| C7-H22 | 1.090 |
| C8-H23 | 1.089 |
| C8-H24 | 1.086 |
| C9-H25 | 1.086 |
| C12-H26 | 1.088 |
| C12-H27 | 1.088 |
| C12-H28 | 1.084 |
| C14-H29 | 1.093 |
| C14-H30 | 1.085 |

| angle | value (degrees) |
| --- | --- |
| C1-O2-P3 | 118.5 |
| O2-P3-O4 | 117.0 |
| O2-P3-O5 | 102.3 |
| O2-P3-C7 | 101.2 |
| O4-P3-O5 | 114.4 |
| O4-P3-C7 | 114.0 |
| O5-P3-C7 | 106.4 |
| P3-O5-C6 | 119.4 |
| P3-C7-C8 | 112.6 |
| P3-C7-O15 | 106.1 |
| C8-C7-O15 | 107.1 |
| C7-C8-C9 | 103.2 |
| C8-C9-O10 | 106.9 |
| C8-C9-C14 | 102.0 |

**COP(=O)(OC)[C@@H]1C[C@H](OC(C)=O)CO1**

| bond | length (Å) |
| --- | --- |
| C1-O2 | 1.437 |
| O2-P3 | 1.582 |
| P3=O4 | 1.464 |
| P3-O5 | 1.576 |
| O5-C6 | 1.435 |
| P3-C7 | 1.808 |
| C7-C8 | 1.538 |
| C8-C9 | 1.529 |
| C9-O10 | 1.429 |
| O10-C11 | 1.348 |
| C11-C12 | 1.498 |
| C11=O13 | 1.204 |
| C9-C14 | 1.516 |
| C14-O15 | 1.422 |
| O15-C7 | 1.439 |
| C1-H16 | 1.087 |
| C1-H17 | 1.087 |
| C1-H18 | 1.085 |
| C6-H19 | 1.088 |
| C6-H20 | 1.084 |
| C6-H21 | 1.087 |
| C7-H22 | 1.089 |
| C8-H23 | 1.085 |
| C8-H24 | 1.090 |
| C9-H25 | 1.088 |
| C12-H26 | 1.088 |
| C12-H27 | 1.087 |
| C12-H28 | 1.084 |
| C14-H29 | 1.093 |
| C14-H30 | 1.086 |

| angle | value (degrees) |
| --- | --- |
| C1-O2-P3 | 119.2 |
| O2-P3-O4 | 114.2 |
| O2-P3-O5 | 102.4 |
| O2-P3-C7 | 106.1 |
| O4-P3-O5 | 117.1 |
| O4-P3-C7 | 114.3 |
| O5-P3-C7 | 101.0 |
| P3-O5-C6 | 118.7 |
| P3-C7-C8 | 113.1 |
| P3-C7-O15 | 106.5 |
| C8-C7-O15 | 107.2 |
| C7-C8-C9 | 103.0 |
| C8-C9-O10 | 113.7 |
| C8-C9-C14 | 102.8 |

**COP(=O)(OC)[C@@H]1C[C@@H](S(C)(=O)=O)CO1**

| bond | length (Å) |
| --- | --- |
| C1-O2 | 1.438 |
| O2-P3 | 1.580 |
| P3=O4 | 1.464 |
| P3-O5 | 1.574 |
| O5-C6 | 1.437 |
| P3-C7 | 1.811 |
| C7-C8 | 1.543 |
| C8-C9 | 1.533 |
| C9-S10 | 1.788 |
| S10-C11 | 1.768 |
| S10=O12 | 1.435 |
| S10=O13 | 1.435 |
| C9-C14 | 1.521 |
| C14-O15 | 1.428 |
| O15-C7 | 1.433 |
| C1-H16 | 1.085 |
| C1-H17 | 1.087 |
| C1-H18 | 1.087 |
| C6-H19 | 1.087 |
| C6-H20 | 1.084 |
| C6-H21 | 1.088 |
| C7-H22 | 1.090 |
| C8-H23 | 1.087 |
| C8-H24 | 1.088 |
| C9-H25 | 1.090 |
| C11-H26 | 1.087 |
| C11-H27 | 1.085 |
| C11-H28 | 1.088 |
| C14-H29 | 1.091 |
| C14-H30 | 1.087 |

| angle | value (degrees) |
| --- | --- |
| C1-O2-P3 | 119.5 |
| O2-P3-O4 | 114.5 |
| O2-P3-O5 | 102.6 |
| O2-P3-C7 | 106.2 |
| O4-P3-O5 | 117.3 |
| O4-P3-C7 | 113.6 |
| O5-P3-C7 | 101.1 |
| P3-O5-C6 | 118.7 |
| P3-C7-C8 | 112.6 |
| P3-C7-O15 | 106.7 |
| C8-C7-O15 | 107.1 |
| C7-C8-C9 | 103.6 |
| C8-C9-S10 | 113.2 |
| C8-C9-C14 | 103.7 |

**COP(=O)(OC)O[C@@H]1C[C@H](C2CC2)CO1**

| bond | length (Å) |
| --- | --- |
| C1-O2 | 1.435 |
| O2-P3 | 1.568 |
| P3=O4 | 1.458 |
| P3-O5 | 1.576 |
| O5-C6 | 1.433 |
| P3-O7 | 1.578 |
| O7-C8 | 1.450 |
| C8-C9 | 1.513 |
| C9-C10 | 1.542 |
| C10-C11 | 1.505 |
| C11-C12 | 1.501 |
| C12-C13 | 1.507 |
| C10-C14 | 1.543 |
| C14-O15 | 1.434 |
| O15-C8 | 1.383 |
| C13-C11 | 1.500 |
| C1-H16 | 1.088 |
| C1-H17 | 1.084 |
| C1-H18 | 1.087 |
| C6-H19 | 1.089 |
| C6-H20 | 1.087 |
| C6-H21 | 1.084 |
| C8-H22 | 1.086 |
| C9-H23 | 1.087 |
| C9-H24 | 1.088 |
| C10-H25 | 1.091 |
| C11-H26 | 1.083 |
| C12-H27 | 1.081 |
| C12-H28 | 1.079 |
| C13-H29 | 1.079 |
| C13-H30 | 1.081 |
| C14-H31 | 1.091 |
| C14-H32 | 1.087 |

| angle | value (degrees) |
| --- | --- |
| C1-O2-P3 | 118.0 |
| O2-P3-O4 | 116.7 |
| O2-P3-O5 | 101.9 |
| O2-P3-O7 | 103.0 |
| O4-P3-O5 | 115.3 |
| O4-P3-O7 | 115.4 |
| O5-P3-O7 | 102.5 |
| P3-O5-C6 | 117.6 |
| P3-O7-C8 | 118.5 |
| O7-C8-C9 | 106.7 |
| O7-C8-O15 | 110.9 |
| C9-C8-O15 | 105.7 |
| C8-C9-C10 | 102.8 |
| C9-C10-C11 | 113.2 |

**CP(C)(=O)[C@@H]1C[C@@H](C=O)CO1**

| bond | length (Å) |
| --- | --- |
| C1-P2 | 1.796 |
| P2-C3 | 1.802 |
| P2=O4 | 1.479 |
| P2-C5 | 1.827 |
| C5-C6 | 1.543 |
| C6-C7 | 1.526 |
| C7-C8 | 1.509 |
| C8=O9 | 1.206 |
| C7-C10 | 1.526 |
| C10-O11 | 1.423 |
| O11-C5 | 1.435 |
| C1-H12 | 1.088 |
| C1-H13 | 1.089 |
| C1-H14 | 1.089 |
| C3-H15 | 1.089 |
| C3-H16 | 1.089 |
| C3-H17 | 1.089 |
| C5-H18 | 1.092 |
| C6-H19 | 1.089 |
| C6-H20 | 1.087 |
| C7-H21 | 1.092 |
| C8-H22 | 1.106 |
| C10-H23 | 1.089 |
| C10-H24 | 1.092 |

| angle | value (degrees) |
| --- | --- |
| C1-P2-C3 | 105.7 |
| C1-P2-O4 | 114.6 |
| C1-P2-C5 | 104.6 |
| C3-P2-O4 | 114.3 |
| C3-P2-C5 | 104.3 |
| O4-P2-C5 | 112.2 |
| P2-C5-C6 | 111.3 |
| P2-C5-O11 | 107.7 |
| C6-C5-O11 | 107.2 |
| C5-C6-C7 | 102.9 |
| C6-C7-C8 | 112.5 |
| C6-C7-C10 | 102.0 |
| C8-C7-C10 | 109.2 |
| C7-C8-O9 | 124.7 |

**CP(C)(=O)[C@@H]1C[C@H](C=O)CO1**

| bond | length (Å) |
| --- | --- |
| C1-P2 | 1.795 |
| P2-C3 | 1.798 |
| P2=O4 | 1.476 |
| P2-C5 | 1.825 |
| C5-C6 | 1.543 |
| C6-C7 | 1.532 |
| C7-C8 | 1.511 |
| C8=O9 | 1.205 |
| C7-C10 | 1.531 |
| C10-O11 | 1.417 |
| O11-C5 | 1.430 |
| C1-H12 | 1.089 |
| C1-H13 | 1.088 |
| C1-H14 | 1.089 |
| C3-H15 | 1.089 |
| C3-H16 | 1.089 |
| C3-H17 | 1.089 |
| C5-H18 | 1.097 |
| C6-H19 | 1.086 |
| C6-H20 | 1.088 |
| C7-H21 | 1.092 |
| C8-H22 | 1.106 |
| C10-H23 | 1.089 |
| C10-H24 | 1.094 |

| angle | value (degrees) |
| --- | --- |
| C1-P2-C3 | 105.2 |
| C1-P2-O4 | 115.4 |
| C1-P2-C5 | 105.2 |
| C3-P2-O4 | 115.1 |
| C3-P2-C5 | 103.7 |
| O4-P2-C5 | 111.2 |
| P2-C5-C6 | 114.1 |
| P2-C5-O11 | 110.1 |
| C6-C5-O11 | 106.5 |
| C5-C6-C7 | 103.4 |
| C6-C7-C8 | 113.3 |
| C6-C7-C10 | 103.1 |
| C8-C7-C10 | 109.1 |
| C7-C8-O9 | 125.3 |